**Reaction thermochemistry (computed, isolated molecules, 298.15 K, ±0.7 kcal/mol)**

reaction: type, heat of reaction (kcal/mol), Gibbs energy of reaction (kcal/mol), log10 K
- N#Cc1cccc(NCC=O)c1 + C -> CC=O + CNc1cccc(C#N)c1: exchange of groups with methane, 3.8, 1.5, -1.1
- N#Cc1cccc(NCC=O)c1 + ClCl -> N#Cc1cccc(NCC=O)c1Cl + Cl: chlorination of the aromatic ring, -27.8, -27.0, 19.8